Bonds broken and formed, calculated (isolated molecules, 298.15 K, bond dissociation enthalpies in kJ/mol, from a machine-learned potential, ±2 kJ/mol)

COC(=O)C1CC(C)CCC1=O + methane (C) → CCC1CCC(=O)C(C(=O)OC)C1 + hydrogen ([H][H])
Broken: C-H in COC(=O)C1CC(C)CCC1=O 428, C-H in methane (C) 438
Formed: C-C in CCC1CCC(=O)C(C(=O)OC)C1 376, H-H in hydrogen ([H][H]) 435
ΔH = 866 - 811 = 55 kJ/mol